**Isomers, computed (isolated molecules, 298.15 K)**

**C12H15N7O2S (±0.9 kcal/mol)**

isomer: enthalpy above the lowest of these (kcal/mol)
OCCn1cc(NCc2ccsc2)c([C@H](O)c2nn[nH]n2)n1: 25.3
NC[C@]1(Sc2cccc(NC(=O)Nc3nnn[nH]3)c2)CCO1: 0.0
CS[C@H](C)c1nc(C=O)n(CC(=O)c2ncnnc2CN)n1: 15.5

**C9H10BrNO (±0.5 kcal/mol)**

Cc1ccc(C[C@H](Br)N=O)cc1: 63.9
C[C@H](Br)NC(=O)c1ccccc1: 0.0
N=C(CBr)OCc1ccccc1: 22.1
O=CN(CBr)Cc1ccccc1: 11.6
Nc1ccc(C[C@H](Br)C=O)cc1: 16.8
NCc1cccc(C(=O)CBr)c1: 17.7

**C5H5F3O (±0.19 kcal/mol)**

C=C/C=C\OC(F)(F)F: 0.0
C=C/C=C/OC(F)(F)F: 0.2

**C13H20N4O (±0.3 kcal/mol)**

C[C@H](N[C@]12CCN[C@@H]1CNC2)c1cnccc1O: 13.8
C[C@H](N[C@]12CCN[C@H]1CNC2)c1cnccc1O: 1.2
C[C@H](N[C@@]12CCN[C@@H]1CNC2)c1cnccc1O: 0.0
C[C@H](N[C@@]12CCN[C@H]1CNC2)c1cnccc1O: 12.1

**C16H19N3 (±0.8 kcal/mol)**

CC(C)c1ccccc1NC/C=N/c1ccncc1: 18.3
c1ccc(NC[C@H]2CCCc3ccccc3N2)nc1: 0.0

**C8H13NO3 (±0.2 kcal/mol)**

CC[C@H]1COC(=O)[C@H]1NC(C)=O: 0.0
CC[C@H]1COC(=O)[C@@H]1NC(C)=O: 0.0

**C8H13N3 (±0.5 kcal/mol)**

CC(C)(C)c1ncc(N)cn1: 0.0
CCc1cnc(N(C)C)nc1: 6.6
CN(CCN)c1cccnc1: 20.4

**C8H11BrO2 (±0.5 kcal/mol)**

CC#C[C@H](Br)CCOC(C)=O: 39.1
C=C[C@H](Br)OC/C=C/C(C)=O: 47.1
O=C(/C=C(\O)Br)CC1CCC1: 33.4
CC(C)(C)c1cc(O)c(Br)o1: 26.8
C#CCCC[C@H](Br)C(=O)OC: 46.6
O=C(O)C[C@H]1C=CCC[C@H]1Br: 0.0